Computed positions (Å), a relaxed molecule. Atoms in the order of the SMILES, hydrogens last

atom x y z
C1 2.060 2.011 1.616
C2 0.974 1.697 0.910
C3 0.971 0.745 -0.242
C4 -0.037 -0.394 -0.084
C5 0.298 -1.291 1.091
O6 0.018 -1.074 -1.321
C7 -0.809 -2.220 -1.417
O8 -1.344 0.077 0.174
C9 -1.875 0.957 -0.800
H10 2.015 2.716 2.433
H11 3.023 1.571 1.389
H12 0.025 2.150 1.171
H13 0.732 1.267 -1.171
H14 1.959 0.304 -0.372
H15 0.370 -0.692 1.995
H16 -0.481 -2.036 1.235
H17 1.251 -1.788 0.916
H18 -0.834 -2.489 -2.469
H19 -1.821 -2.007 -1.072
H20 -0.404 -3.057 -0.846
H21 -1.413 1.945 -0.748
H22 -2.934 1.053 -0.581
H23 -1.745 0.558 -1.807

Bonds of each atom but hydrogen, with their lengths:
C1: C2 1.333, H10 1.080, H11 1.083
C2: C1 1.333, C3 1.494, H12 1.083
C3: C2 1.494, C4 1.529, H13 1.092, H14 1.090
C4: C3 1.529, C5 1.516, O6 1.413, O8 1.413
C5: C4 1.516, H15 1.087, H16 1.087, H17 1.089
O6: C4 1.413, C7 1.416
C7: O6 1.416, H18 1.086, H19 1.090, H20 1.091
O8: C4 1.413, C9 1.416
C9: O8 1.416, H21 1.092, H22 1.086, H23 1.091

Double bond: C1=C2

SMILES: C=CCC(C)(OC)OC